Bonds broken and formed, computed (gas phase, 298.15 K, bond dissociation enthalpies in kJ/mol, machine-learned potential, ±3 kJ/mol)

CC(C)CC(O)CN(C)C + Cl -> CC(C)CC(O)Cl + CN(C)C
Broken: C-C in CC(C)CC(O)CN(C)C 338.0, Cl-H in Cl 431.1
Formed: C-Cl in CC(C)CC(O)Cl 353.5, C-H in CN(C)C 386.8
ΔH = 769.1 - 740.3 = 28.8 kJ/mol

CC(=O)NC1CCC(c2ccc(F)cc2)C1 + C -> CF + CC(=O)NC1CCC(c2ccccc2)C1
Broken: F-C in CC(=O)NC1CCC(c2ccc(F)cc2)C1 528.5, C-H in C 438.0
Formed: F-C in CF 461.5, C-H in CC(=O)NC1CCC(c2ccccc2)C1 472.0
ΔH = 966.5 - 933.5 = 33.0 kJ/mol

C=CC=CC(=O)c1ccc(C#N)cc1 + Cl -> C=CC=CC(=O)Cl + N#Cc1ccccc1
Broken: C-C in C=CC=CC(=O)c1ccc(C#N)cc1 403.3, Cl-H in Cl 431.1
Formed: C-Cl in C=CC=CC(=O)Cl 350.1, C-H in N#Cc1ccccc1 473.4
ΔH = 834.4 - 823.5 = 10.9 kJ/mol

O=C1OC(c2ccccc2)CC1Br + ClCl -> Clc1ccccc1 + O=C1OC(Cl)CC1Br
Broken: C-C in O=C1OC(c2ccccc2)CC1Br 429.8, Cl-Cl in ClCl 242.0
Formed: C-Cl in Clc1ccccc1 405.4, C-Cl in O=C1OC(Cl)CC1Br 345.6
ΔH = 671.8 - 751.0 = -79.2 kJ/mol